Electron affinities of radicals (computed, isolated molecules, 298.15 K, ±0.5 kcal/mol)

{"radical": "[CH2]C(=O)Oc1ccc(C(=O)O)o1", "anion": "[CH2-]C(=O)Oc1ccc(C(=O)O)o1", "electron_affinity_kcal_per_mol": 63.4}
{"radical": "CC(=O)Oc1ccc(C([O])=O)o1", "anion": "CC(=O)Oc1ccc(C(=O)[O-])o1", "electron_affinity_kcal_per_mol": 88.4}